## Electron affinities of radicals, calculated (isolated molecules, 298.15 K, machine-learned potential, ±0.5 kcal/mol)

radical                  anion                     electron affinity (kcal/mol)
[CH2]C(=O)OC1=CCCC1C#CC  [CH2-]C(=O)OC1=CCCC1C#CC  47.5
COC(=O)[C](N)C(=O)O      COC(=O)[C-](N)C(=O)O      52.3